**Electron affinities of radicals, computed (gas phase, 298.15 K, ±0.02 eV)**

radical: anion, electron affinity (eV)
CSc1ccc([O])c(C(=O)O)c1: CSc1ccc([O-])c(C(=O)O)c1, 3.287
CSc1ccc(O)c(C([O])=O)c1: CSc1ccc(O)c(C(=O)[O-])c1, 4.446